Calculated geometry (isolated molecules, Å, at the energy minimum):

34
C10H14N4O4S2
H 0.3211 0.3334 -1.1036
C 1.2068 -0.7283 0.5310
C -3.3616 -0.2103 -0.8250
H -0.7651 2.1239 0.3436
C 0.1224 0.1992 -0.0368
O -1.6318 -0.5254 1.3842
C 2.7600 -2.4420 -0.0974
O -3.7318 -1.2304 -0.3010
C 0.1318 1.5721 0.6250
H 1.9869 -1.0488 -1.3059
C 3.5176 -0.9075 1.4730
H 3.1195 -3.0453 -0.9253
N -5.5241 0.3109 -1.8420
H 3.2079 -1.5606 2.3006
C 1.3535 2.3888 0.2021
H 1.5140 3.2158 0.8909
O 3.8778 -1.6972 0.3600
C -1.2191 -0.4864 0.0645
N -3.8159 1.7908 -2.2579
H 1.1987 2.8020 -0.7937
H -2.4000 -1.1051 1.4222
H 0.7657 -1.3546 1.3150
H 0.1008 1.4565 1.7077
S 2.8849 1.3969 0.0873
H 2.4048 -3.0935 0.7093
H -1.1947 -1.4810 -0.3825
H 2.0492 0.4782 2.1256
N -4.7634 2.3690 -2.9203
H 4.4070 -0.3599 1.7762
N 1.6634 -1.6207 -0.5318
C 2.3651 0.0457 1.1745
O -2.1435 0.3065 -0.7355
S -6.1480 1.4649 -2.7715
C -4.2599 0.6422 -1.6622

Structure: O=C(O[C@H](O)[C@H]1CCS[C@@H]2COCN[C@H]12)c1nnsn1

34
C10H14N4O4S2
H 0.8491 -2.6716 2.0438
N 3.4886 3.5313 -0.4594
N 0.7839 -0.9283 0.9479
H -0.7972 -1.5443 -1.8688
C -0.5558 -0.7116 -1.2043
H -1.6563 0.1418 1.3107
O 3.0338 1.1696 -2.0362
H -1.5605 -2.7441 2.2572
H -3.2574 -0.9645 -2.0533
C 2.2488 1.5442 -1.2035
H 1.5890 -0.8526 -1.5102
O 1.0360 1.0483 -0.9995
H 0.8255 0.0754 1.0936
H 1.5313 0.2681 -3.4085
N 2.2748 3.7319 1.6538
C -1.5241 -1.6601 2.4277
H -1.5467 1.1208 -0.6253
C -1.6553 -0.9287 1.0984
C 0.8076 -1.5919 2.2253
H -0.4325 -2.3752 0.1520
O 0.6449 0.0756 -3.0848
C -1.6770 0.3167 -1.3490
H 1.6830 -1.2783 2.7861
C -3.0517 -0.3231 -1.1971
H -3.8234 0.4424 -1.1511
C -0.4468 -1.2838 0.2338
S -3.2004 -1.3846 0.2865
N 1.8483 2.7393 0.9421
S 3.4944 4.4938 0.8307
O -0.3071 -1.3018 3.0568
H -1.6201 0.7699 -2.3388
C 0.7592 -0.1831 -1.7317
C 2.5392 2.6450 -0.2352
H -2.3253 -1.3864 3.1102

Structure: O=C(O[C@H](O)[C@@H]1CCS[C@H]2COCN[C@H]12)c1nnsn1

34
C13H18O3
H -0.1274 -2.4861 2.8308
C -0.8196 1.0477 0.1674
H -2.5192 1.8215 0.4488
C -1.6560 -0.2160 -0.0785
C 0.0240 -3.6359 0.3807
H 0.7490 -1.3737 1.7802
H 0.0789 -1.2494 -0.7320
H 1.0346 -3.3008 0.1438
H -0.8663 -0.9565 2.3764
H -0.3844 -4.1357 -0.4986
H -2.6962 -3.5060 0.3115
C 3.0006 3.8553 -1.4344
O -2.8621 -0.1224 -0.0129
C 2.2729 3.8464 -0.2527
H -2.9212 -2.1695 1.4366
H 2.5581 4.4949 0.5636
H 1.1913 1.5436 -3.1493
C -0.2396 -1.7735 2.0136
H 0.5766 3.0581 0.8050
C 1.5078 2.1957 -2.3480
C 0.7904 2.1903 -1.1545
H -1.4586 -1.9784 -1.2214
H 3.8588 4.5023 -1.5411
H 0.0891 -4.3684 1.1860
C 1.1594 3.0221 -0.1025
C -0.8593 -2.4635 0.7994
H -2.1826 -3.6756 1.9933
H 3.1628 3.0292 -3.4118
O -1.6069 2.0581 0.6725
C 2.6080 3.0287 -2.4843
O -0.2807 1.3326 -1.1078
H -0.0000 0.8550 0.8644
C -2.2503 -2.9796 1.1563
C -0.9319 -1.4905 -0.4002

Structure: CC(C)(C)CC(=O)[C@H](O)Oc1ccccc1